Computed electron affinities of radicals (gas phase, 298.15 K, machine-learned potential, ±0.5 kcal/mol)

| radical | anion | electron affinity (kcal/mol) |
| --- | --- | --- |
| CC(=O)[C](O)C=CC=O | CC(=O)[C-](O)C=CC=O | 54.9 |
| [CH2]C(=O)C=CC(O)C1CO1 | [CH2-]C(=O)C=CC(O)C1CO1 | 59.9 |
| [CH2]C(=O)C(O)C=CC=O | [CH2-]C(=O)C(O)C=CC=O | 64.3 |
| CC(=O)C=CC([O])C1CO1 | CC(=O)C=CC([O-])C1CO1 | 64.9 |
| CC(=O)C([O])C=CC=O | CC(=O)C([O-])C=CC=O | 67.4 |